Distorted molecules: calculated positions (Å) and forces (kcal/mol/Å, ±0.2); atoms in the order of the SMILES, hydrogens last

# C#CC[SiH2]c1ccc([N+](=O)[O-])cc1

Energy above the relaxed shape: 11.0 kcal/mol

atom  x (Å)   y (Å)   z (Å)   Fx (kcal/mol/Å)  Fy (kcal/mol/Å)  Fz (kcal/mol/Å)
C1    2.739   0.196   -2.534  -64.7            188.6            159.9
C2    2.435   1.153   -1.724  37.2             -112.4           -95.3
C3    2.015   2.213   -0.818  0.9              -1.5             -0.9
Si4   0.138   2.236   -0.653  -1.8             -1.0             0.1
C5    -0.467  0.620   0.056   0.2              -0.1             -0.3
C6    -0.594  -0.518  -0.753  0.3              0.8              0.0
C7    -1.005  -1.734  -0.225  -0.4             -0.3             0.8
C8    -1.291  -1.799  1.130   0.2              0.1              -0.5
N9    -1.729  -3.082  1.699   0.2              0.0              -0.9
O10   -1.954  -3.122  2.899   -0.2             0.1              1.1
O11   -1.839  -4.030  0.936   0.0              -0.2             -0.1
C12   -1.183  -0.702  1.968   0.0              -0.2             -0.7
C13   -0.771  0.506   1.418   0.1              0.2              -0.1
H14   2.999   -0.522  -3.143  27.3             -74.5            -63.2
H15   2.462   2.067   0.168   -0.1             -0.2             -0.1
H16   2.352   3.183   -1.187  0.2              0.3              -0.4
H17   -0.448  2.449   -1.988  0.1              0.1              0.0
H18   -0.251  3.326   0.264   0.3              0.1              0.1
H19   -0.363  -0.457  -1.808  0.0              -0.1             -0.1
H20   -1.108  -2.616  -0.836  0.1              0.0              0.0
H21   -1.420  -0.802  3.015   -0.1             -0.1             0.6
H22   -0.692  1.371   2.063   0.1              0.1              0.2

Bond to hydrogen, length, relaxed length, force on H away from its neighbour:
C1–H14 0.977 1.061 101.4
C3–H15 1.092 1.092 -0.1
C3–H16 1.091 1.091 0.5
Si4–H17 1.473 1.473 0.0
Si4–H18 1.477 1.477 0.1
C6–H19 1.082 1.082 0.1
C7–H20 1.078 1.078 0.0
C12–H21 1.078 1.078 0.6
C13–H22 1.082 1.082 0.2

# O=[N+]([O-])c1ccc(/N=C/C=C\[SiH3])cc1

Energy above the relaxed shape: 10.0 kcal/mol

atom  x (Å)   y (Å)   z (Å)   Fx (kcal/mol/Å)  Fy (kcal/mol/Å)  Fz (kcal/mol/Å)
O1    1.079   1.665   -4.800  -1.3             12.7             -17.3
N2    0.845   0.533   -4.463  13.6             -46.9            21.8
O3    0.911   -0.492  -5.174  -6.4             34.1             13.0
C4    0.576   0.311   -2.999  -9.9             8.5              -27.9
C5    0.564   1.420   -2.166  14.6             39.6             -27.5
C6    0.266   1.258   -0.836  8.3              22.7             2.7
C7    -0.062  0.028   -0.364  -12.3            -66.3            -2.6
N8    -0.359  -0.110  0.993   -4.8             -2.3             13.8
C9    -1.355  -0.833  1.370   26.8             15.2             6.8
C10   -1.626  -1.049  2.773   9.6              20.0             43.3
C11   -0.846  -0.498  3.776   -17.4            -20.4            -29.2
Si12  0.727   0.480   3.531   10.3             -8.2             -10.3
C13   -0.046  -1.127  -1.221  12.7             81.4             -31.8
C14   0.254   -0.969  -2.582  7.3              -3.2             20.3
H15   0.821   2.450   -2.570  -8.7             -38.0            10.6
H16   0.311   2.071   -0.127  -1.6             3.6              -2.8
H17   -1.990  -1.278  0.656   -20.1            -14.1            -20.6
H18   -2.540  -1.586  3.047   9.2              0.9              -5.4
H19   -1.133  -0.717  4.801   -3.3             0.6              -2.1
H20   1.252   0.694   4.894   0.4              1.8              2.0
H21   0.473   1.798   2.914   1.5              -1.3             0.7
H22   1.772   -0.319  2.783   -10.7            9.3              6.8
H23   -0.247  -2.061  -0.883  -13.2            -58.2            29.5
H24   0.335   -1.811  -3.272  -4.7             8.7              6.4

Bond to hydrogen, length, relaxed length, force on H away from its neighbour:
C5–H15 1.136 1.078 -40.2
C6–H16 1.080 1.080 0.8
C9–H17 1.054 1.092 32.0
C10–H18 1.095 1.083 -9.5
C11–H19 1.087 1.085 -1.2
Si12–H20 1.476 1.480 2.2
Si12–H21 1.477 1.474 -1.7
Si12–H22 1.513 1.473 -15.7
C13–H23 1.013 1.080 66.1
C14–H24 1.092 1.078 -11.1

# CO/C(C)=N/C[SiH3]

Energy above the relaxed shape: 68.0 kcal/mol

atom  x (Å)   y (Å)   z (Å)   Fx (kcal/mol/Å)  Fy (kcal/mol/Å)  Fz (kcal/mol/Å)
C1    -0.698  2.548   -0.851  0.4              3.2              1.4
O2    -0.432  1.347   -1.571  -2.0             -17.4            22.6
C3    -0.358  0.226   -0.821  -14.8            43.7             114.5
C4    -0.088  -0.979  -1.671  -3.0             -0.6             16.6
N5    -0.569  0.296   0.813   14.2             112.6            -262.9
C6    -0.415  -0.946  1.207   2.6              -107.0           90.4
Si7   1.315   -1.078  1.933   3.4              -7.6             7.6
H8    -0.716  3.334   -1.597  -0.3             0.6              0.2
H9    0.081   2.732   -0.114  0.6              -1.5             -0.2
H10   -1.653  2.480   -0.335  -0.4             -1.6             -0.2
H11   0.084   -0.674  -2.698  -0.5             3.3              1.0
H12   0.785   -1.517  -1.305  0.2              -1.3             0.3
H13   -0.938  -1.659  -1.643  -0.5             -2.1             0.4
H14   -1.127  -0.894  2.033   2.1              -31.2            20.0
H15   -0.652  -1.853  0.639   -3.2             7.0              -10.8
H16   2.303   -1.158  0.836   -0.6             1.0              -1.3
H17   1.610   0.108   2.755   -0.8             -0.1             -0.4
H18   1.425   -2.295  2.767   2.8              -1.1             0.7

Bond to hydrogen, length, relaxed length, force on H away from its neighbour:
C1–H8 1.084 1.084 0.3
C1–H9 1.088 1.088 0.0
C1–H10 1.088 1.088 0.4
C4–H11 1.085 1.085 -0.1
C4–H12 1.089 1.089 0.9
C4–H13 1.089 1.089 1.7
C6–H14 1.092 1.092 12.3
C6–H15 1.096 1.096 0.5
Si7–H16 1.478 1.478 0.5
Si7–H17 1.473 1.473 -0.5
Si7–H18 1.479 1.479 1.5

# NC/C=C/c1cccc(Cc2ccccc2)c1

Energy above the relaxed shape: 15.9 kcal/mol

atom  x (Å)   y (Å)   z (Å)   Fx (kcal/mol/Å)  Fy (kcal/mol/Å)  Fz (kcal/mol/Å)
N1    -2.918  4.762   -0.853  -1.0             -28.9            -1.7
C2    -1.805  4.473   0.090   -22.7            -17.6            -29.8
C3    -0.824  3.570   -0.563  7.6              -25.5            5.5
C4    -0.481  2.354   -0.045  2.9              45.2             -45.8
C5    0.475   1.432   -0.632  5.7              -7.9             -8.0
C6    1.043   1.613   -1.897  7.2              -6.8             -5.1
C7    1.946   0.671   -2.400  10.0             -1.0             -19.4
C8    2.288   -0.465  -1.667  -20.8            27.6             29.1
C9    1.741   -0.605  -0.365  31.1             -35.8            -37.0
C10   2.110   -1.806  0.452   -38.1            -26.4            -13.0
C11   0.888   -2.641  0.894   -3.3             2.3              -72.0
C12   0.001   -3.165  -0.125  4.2              2.6              66.0
C13   -1.119  -3.926  0.303   47.2             38.0             -76.5
C14   -1.327  -4.144  1.591   -31.8            -35.8            106.3
C15   -0.441  -3.680  2.605   -11.6            1.1              -46.3
C16   0.661   -2.915  2.211   -38.9            -26.7            6.7
C17   0.840   0.287   0.093   -27.6            34.7             14.0
H18   -3.568  5.428   -0.462  -0.9             -1.7             2.3
H19   -3.433  3.884   -1.061  10.6             23.4             6.5
H20   -2.100  4.000   1.003   -9.6             -2.4             18.6
H21   -1.377  5.412   0.285   17.4             27.7             11.3
H22   -0.437  3.919   -1.514  3.8              -1.8             2.0
H23   -0.953  2.041   0.830   -14.5            -9.9             34.0
H24   0.788   2.457   -2.524  -0.6             0.2              4.0
H25   2.410   0.821   -3.402  -12.5            -1.9             20.3
H26   2.985   -1.183  -2.017  11.0             -11.1            -8.6
H27   2.738   -2.475  -0.120  8.1              0.0              -4.0
H28   2.624   -1.525  1.321   20.8             10.9             28.8
H29   0.155   -2.952  -1.157  4.4              3.3              -12.6
H30   -1.761  -4.278  -0.467  -13.8            -8.9             -6.2
H31   -2.220  -4.764  1.916   27.2             20.3             -9.6
H32   -0.638  -3.897  3.627   -1.5             -2.4             13.4
H33   1.296   -2.573  2.957   28.2             16.6             25.4
H34   0.366   0.134   1.056   1.7              -1.1             1.6

Bond to hydrogen, length, relaxed length, force on H away from its neighbour:
N1–H18 1.009 1.011 0.3
N1–H19 1.039 1.012 -26.3
C2–H20 1.070 1.096 19.6
C2–H21 1.050 1.091 34.0
C3–H22 1.084 1.084 -1.0
C4–H23 1.042 1.087 38.1
C6–H24 1.082 1.082 -2.0
C7–H25 1.114 1.082 -23.7
C8–H26 1.060 1.082 17.6
C10–H27 1.081 1.092 6.8
C10–H28 1.048 1.092 37.0
C12–H29 1.065 1.082 13.5
C13–H30 1.063 1.082 15.8
C14–H31 1.135 1.080 -35.2
C15–H32 1.063 1.081 13.6
C16–H33 1.038 1.083 41.0
C17–H34 1.084 1.084 0.8

# C=CC(C=C)O/C=C/[C@H]1CO1

Energy above the relaxed shape: 10.7 kcal/mol

atom  x (Å)   y (Å)   z (Å)   Fx (kcal/mol/Å)  Fy (kcal/mol/Å)  Fz (kcal/mol/Å)
C1    -0.208  -3.516  0.217   -63.8            -12.7            -25.8
C2    -1.160  -2.697  -0.333  87.0             0.9              43.9
C3    -0.989  -1.201  -0.314  9.2              1.3              -40.7
C4    -2.155  -0.554  0.330   23.9             -24.4            55.1
C5    -3.000  0.270   -0.214  -12.9            10.2             -41.7
O6    0.279   -0.851  0.292   -20.8            17.7             -12.6
C7    0.600   0.490   0.072   33.0             -49.5            61.1
C8    1.572   1.033   0.826   -6.2             -30.4            -9.3
C9    2.010   2.385   0.558   6.4              38.9             43.8
C10   2.734   2.811   -0.625  18.4             -10.6            -14.4
O11   1.339   3.071   -0.488  1.0              8.3              -4.5
H12   0.652   -3.193  0.730   16.9             13.7             7.4
H13   -0.401  -4.602  0.198   5.4              15.0             -1.4
H14   -1.993  -3.076  -0.819  -33.5            -14.3            -17.1
H15   -0.962  -0.858  -1.390  0.9              -5.1             18.3
H16   -2.268  -0.835  1.388   0.7              4.8              -8.5
H17   -2.931  0.476   -1.276  1.3              6.0              0.3
H18   -3.841  0.656   0.294   -14.7            8.5              12.4
H19   0.036   1.004   -0.619  -23.4            23.7             -33.5
H20   2.100   0.424   1.579   -9.4             9.8              -10.6
H21   2.181   3.030   1.474   -6.0             -17.4            -23.9
H22   2.991   2.034   -1.351  -3.6             7.6              2.7
H23   3.427   3.654   -0.571  -9.9             -1.9             -1.1

Bond to hydrogen, length, relaxed length, force on H away from its neighbour:
C1–H12 1.052 1.078 21.6
C1–H13 1.103 1.080 -15.7
C2–H14 1.036 1.084 40.2
C3–H15 1.130 1.098 -19.0
C4–H16 1.100 1.084 -9.5
C5–H17 1.084 1.082 0.9
C5–H18 1.056 1.080 20.8
C7–H19 1.029 1.083 47.1
C8–H20 1.103 1.082 -17.1
C9–H21 1.133 1.086 -30.1
C10–H22 1.094 1.081 -8.0
C10–H23 1.093 1.083 -7.8

# N/C=N/CF

Energy above the relaxed shape: 3.4 kcal/mol

atom  x (Å)   y (Å)   z (Å)   Fx (kcal/mol/Å)  Fy (kcal/mol/Å)  Fz (kcal/mol/Å)
N1    -1.850  0.621   -0.342  0.0              0.2              0.5
C2    -0.563  0.155   -0.374  -0.3             0.3              0.3
N3    0.117   0.001   0.687   -2.1             -0.2             -0.9
C4    1.416   -0.559  0.598   -54.1            -52.5            -29.6
F5    1.832   -0.837  -0.706  0.2              -0.8             -1.9
H6    -2.207  1.042   -1.178  0.1              0.0              0.2
H7    -2.139  1.048   0.522   0.1              -0.3             -0.6
H8    -0.197  -0.105  -1.364  -0.1             -0.2             0.1
H9    2.085   0.081   0.980   57.4             55.1             32.3
H10   1.449   -1.502  1.142   -1.2             -1.5             -0.4

Bond to hydrogen, length, relaxed length, force on H away from its neighbour:
N1–H6 1.002 1.002 -0.2
N1–H7 1.006 1.006 -0.7
C2–H8 1.087 1.087 -0.1
C4–H9 1.002 1.090 85.9
C4–H10 1.089 1.089 1.1

# CO/C=N/CCOC

Energy above the relaxed shape: 144.2 kcal/mol

atom  x (Å)   y (Å)   z (Å)   Fx (kcal/mol/Å)  Fy (kcal/mol/Å)  Fz (kcal/mol/Å)
C1    -0.113  0.248   -3.430  -180.1           -125.3           453.5
O2    0.972   -0.337  -2.448  -12.4            18.0             -121.7
C3    0.512   -1.000  -1.459  -72.2            49.3             89.4
N4    -0.699  -0.765  -0.868  117.3            -50.7            -30.0
C5    -0.594  -1.375  0.499   -150.5           97.7             -14.5
C6    -0.642  -0.157  1.509   -26.9            -124.5           5.4
O7    0.620   0.203   1.621   75.2             107.4            41.1
C8    0.763   1.474   2.461   -23.9            32.9             -46.6
H9    0.297   0.668   -4.040  182.7            159.7            -307.3
H10   -0.312  1.271   -2.599  -9.1             -61.7            -59.6
H11   -0.999  -0.434  -3.247  26.0             24.8             -33.3
H12   1.401   -1.328  -0.929  -7.3             -22.2            10.7
H13   -1.693  -1.685  0.584   42.4             -27.7            10.6
H14   0.217   -1.958  0.740   33.6             -41.3            7.1
H15   -1.358  0.524   1.307   -40.7            69.1             -46.7
H16   -1.183  -0.554  2.399   27.1             -8.3             15.6
H17   0.299   1.170   3.410   24.0             10.3             3.7
H18   0.004   2.523   2.126   47.3             -77.6            7.0
H19   1.860   1.885   2.361   -52.4            -30.2            15.7

Bond to hydrogen, length, relaxed length, force on H away from its neighbour:
C1–H9 0.847 1.084 389.2
C1–H10 1.333 1.087 -83.2
C1–H11 1.133 1.086 -40.6
C3–H12 1.086 1.089 6.0
C5–H13 1.145 1.090 -32.4
C5–H14 1.027 1.097 51.6
C6–H15 1.009 1.096 84.9
C6–H16 1.115 1.096 2.3
C8–H17 1.099 1.094 -9.8
C8–H18 1.337 1.094 -89.5
C8–H19 1.176 1.085 -60.8